**Conformers, computed (gas phase, atoms numbered as in the SMILES, hydrogens last, machine-learned potential, ±0.1 kcal/mol)**

**C#C/C=C/[C@@H](O)C(F)(F)F**

conformer,shape,energy above the lowest (kcal/mol)
1,C3-C4-C5-O6 1°; C4-C5-O6-H15 -176°; C4-C5-C7-F8 -179°,0.00
2,C3-C4-C5-O6 129°; C4-C5-O6-H15 179°; C4-C5-C7-F8 -175°,0.57
3,C3-C4-C5-O6 116°; C4-C5-O6-H15 56°; C4-C5-C7-F8 177°,1.03
4,C3-C4-C5-O6 -120°; C4-C5-O6-H15 53°; C4-C5-C7-F8 57°,1.81

15
C#C/C=C/[C@@H](O)C(F)(F)F conformer 1, 0.00 kcal/mol
C -1.966 1.049 3.138
C -1.359 0.990 2.097
C -0.632 0.952 0.872
C -0.523 -0.155 0.132
C 0.231 -0.197 -1.157
O 0.800 1.055 -1.429
C 1.322 -1.263 -1.107
F 1.998 -1.276 -2.267
F 2.201 -1.059 -0.135
F 0.789 -2.477 -0.940
H -2.499 1.095 4.055
H -0.156 1.865 0.543
H -0.992 -1.078 0.445
H -0.443 -0.516 -1.960
H 1.228 1.016 -2.287

15
C#C/C=C/[C@@H](O)C(F)(F)F conformer 2, 0.57 kcal/mol
C 0.348 1.221 -3.654
C 0.220 1.122 -2.458
C 0.076 1.038 -1.044
C -0.297 -0.076 -0.407
C -0.431 -0.138 1.078
O -1.698 -0.671 1.382
C 0.655 -1.018 1.689
F 0.446 -1.149 3.010
F 0.676 -2.240 1.167
F 1.861 -0.474 1.526
H 0.457 1.298 -4.708
H 0.286 1.938 -0.478
H -0.521 -0.984 -0.950
H -0.289 0.857 1.511
H -1.788 -0.724 2.337

15
C#C/C=C/[C@@H](O)C(F)(F)F conformer 3, 1.03 kcal/mol
C 0.248 2.158 -3.144
C 0.012 1.283 -2.347
C -0.288 0.236 -1.429
C 0.287 0.124 -0.227
C -0.024 -0.999 0.710
O 1.092 -1.819 0.969
C -0.576 -0.471 2.029
F -0.919 -1.458 2.850
F 0.343 0.278 2.659
F -1.653 0.291 1.832
H 0.462 2.932 -3.838
H -1.025 -0.493 -1.743
H 1.025 0.850 0.095
H -0.791 -1.645 0.286
H 1.807 -1.267 1.298

15
C#C/C=C/[C@@H](O)C(F)(F)F conformer 4, 1.81 kcal/mol
C 3.364 -1.613 0.019
C 2.287 -1.088 0.160
C 1.016 -0.475 0.361
C 0.366 0.158 -0.623
C -0.985 0.805 -0.551
O -1.877 0.215 -1.471
C -1.626 0.820 0.830
F -0.841 1.423 1.729
F -2.783 1.473 0.807
F -1.874 -0.421 1.272
H 4.313 -2.073 -0.111
H 0.604 -0.539 1.359
H 0.810 0.199 -1.610
H -0.905 1.852 -0.848
H -1.869 -0.735 -1.323

**C#C/C=C\[C@@H](O)C(F)(F)F**

conformer,shape,energy above the lowest (kcal/mol)
1,C3-C4-C5-O6 135°; C4-C5-O6-H15 -178°; C4-C5-C7-F8 -174°,0.00
2,C3-C4-C5-O6 124°; C4-C5-O6-H15 58°; C4-C5-C7-F8 178°,0.73
3,C3-C4-C5-O6 -28°; C4-C5-O6-H15 46°; C4-C5-C7-F8 -68°,0.73
4,C3-C4-C5-O6 121°; C4-C5-O6-H15 -60°; C4-C5-C7-F8 -58°,0.96

15
C#C/C=C\[C@@H](O)C(F)(F)F conformer 1, 0.00 kcal/mol
C -0.363 1.893 -2.397
C -0.289 1.829 -1.193
C -0.211 1.782 0.229
C 0.151 0.700 0.928
C 0.521 -0.607 0.310
O 1.691 -1.067 0.948
C -0.595 -1.630 0.491
F -0.195 -2.830 0.038
F -1.681 -1.282 -0.197
F -0.946 -1.785 1.766
H -0.429 1.946 -3.455
H -0.463 2.692 0.758
H 0.193 0.741 2.007
H 0.656 -0.492 -0.768
H 1.960 -1.891 0.536

15
C#C/C=C\[C@@H](O)C(F)(F)F conformer 2, 0.73 kcal/mol
C 0.475 -0.329 -3.088
C -0.338 -0.244 -2.200
C -1.317 -0.151 -1.168
C -1.039 0.162 0.104
C 0.331 0.488 0.611
O 0.383 1.743 1.248
C 0.819 -0.589 1.573
F 2.052 -0.342 2.004
F 0.818 -1.791 0.997
F 0.021 -0.653 2.653
H 1.191 -0.406 -3.869
H -2.340 -0.357 -1.452
H -1.846 0.200 0.825
H 1.042 0.523 -0.212
H -0.250 1.746 1.972

15
C#C/C=C\[C@@H](O)C(F)(F)F conformer 3, 0.73 kcal/mol
C 1.664 -1.147 2.068
C 1.647 -0.603 0.990
C 1.666 0.071 -0.267
C 0.609 0.272 -1.064
C -0.805 -0.185 -0.818
O -0.958 -1.338 -0.044
C -1.617 0.960 -0.211
F -1.197 1.254 1.022
F -2.909 0.653 -0.136
F -1.506 2.067 -0.956
H 1.677 -1.627 3.016
H 2.627 0.459 -0.576
H 0.763 0.837 -1.973
H -1.275 -0.395 -1.779
H -0.385 -1.279 0.728

15
C#C/C=C\[C@@H](O)C(F)(F)F conformer 4, 0.96 kcal/mol
C 0.508 2.644 1.529
C 0.071 1.519 1.577
C -0.449 0.195 1.669
C -0.359 -0.720 0.694
C 0.339 -0.482 -0.608
O 1.387 -1.408 -0.812
C -0.613 -0.676 -1.777
F -1.146 -1.898 -1.790
F 0.001 -0.487 -2.942
F -1.616 0.205 -1.695
H 0.889 3.634 1.479
H -0.945 -0.064 2.595
H -0.771 -1.708 0.844
H 0.691 0.550 -0.668
H 2.014 -1.303 -0.093